# Computed reaction thermochemistry (gas phase, 298.15 K, from a machine-learned potential, ±3 kJ/mol)

| reaction | heat of reaction (kJ/mol) | ΔG (kJ/mol) |
| --- | --- | --- |
| CC(=O)NN1C=CNC=C1 + water, O → CC(=O)NN1C=CNCC1O | -61 | -9 |
| CC(=O)NN1C=CNC=C1 + hydrogen bromide, Br → CC(=O)NN1C=CNC(Br)C1 | -78 | -31 |